Enthalpies of isomers (calculated, gas phase, 298.15 K)

C7H11F3N2O2 (±0.01 eV)

isomer: ΔH relative to the lowest isomer listed (eV)
CC(=O)N[C@@H]1[C@@H](N)C[C@H]1OC(F)(F)F: 0.000
CC(=O)N[C@@H]1[C@@H](OC(F)(F)F)C[C@@H]1N: 0.051
CC(=O)N[C@H]1[C@@H](OC(F)(F)F)C[C@@H]1N: 0.078
CC(=O)N[C@@H]1[C@H](N)C[C@@H]1OC(F)(F)F: 0.118

C13H13NO3 (±0.012 eV)

O=[N+]([O-])c1ccc(C2=CCC[C@@H]2[C@H]2CO2)cc1: 0.000
O=[N+]([O-])c1ccc(C2=CCC[C@@H]2[C@@H]2CO2)cc1: 0.024

C6H9ClO2 (±0.008 eV)

CC(=O)/C=C(\O)CCCl: 0.000
CC(=O)/C=C(/O)CCCl: 0.400

C16H22FNO3 (±0.013 eV)

C[C@@](CC[C@]1(F)CCCOC1)(C[N+](=O)[O-])c1ccccc1: 0.000
C[C@@](CC[C@@]1(F)CCCOC1)(C[N+](=O)[O-])c1ccccc1: 0.018

C9H7BrN2S (±0.02 eV)

CSc1ccc2c(Br)nccc2n1: 0.000
Brc1cc(Sc2ccncc2)c[nH]1: 0.738

C13H20N4OS2 (±0.013 eV)

O=C(Cc1c[nH]nn1)[C@@H]1C[C@H]2CCCSCN[C@H]2CS1: 0.000
O=C(Cc1c[nH]nn1)[C@@H]1C[C@H]2CCCSCN[C@@H]2CS1: 0.041
O=C(Cc1c[nH]nn1)[C@@H]1C[C@@H]2CCCSCN[C@H]2CS1: 0.068
O=C(Cc1c[nH]nn1)[C@@H]1C[C@@H]2CCCSCN[C@@H]2CS1: 0.079